Reaction enthalpies from bond strengths, calculated (isolated molecules, 298.15 K, bond dissociation enthalpies in kJ/mol, ±2 kJ/mol)

fluoromethylacetylene, C#CCF + chloromethane, CCl → CC#CCF + hydrogen chloride, Cl: ΔH -51 kJ/mol
  broken: C-H in fluoromethylacetylene, C#CCF 560, C-Cl in chloromethane, CCl 350
  formed: C-C in CC#CCF 530, H-Cl in hydrogen chloride, Cl 431

CC(=O)C(CO)COc1ccccc1 + hydrogen fluoride, F → OCF + CC(=O)CCOc1ccccc1: ΔH 26 kJ/mol
  broken: C-C in CC(=O)C(CO)COc1ccccc1 335, F-H in hydrogen fluoride, F 570
  formed: C-F in OCF 488, C-H in CC(=O)CCOc1ccccc1 391